One bond to hydrogen stretched or pressed, calculated positions (Å) and forces (eV/Å, ±0.009). Atoms in the order of the SMILES, hydrogens last

molecule	bond	relaxed length (Å)	length (Å)	force on H, away from its neighbour (eV/Å)	energy above the relaxed shape (eV)
O=C(O)/C=C/[C@@H](O)C(F)F	C8–H16	1.088	1.306	-3.971	0.529

**O=C(O)/C=C/[C@@H](O)C(F)F**

atom	x (Å)	y (Å)	z (Å)	Fx (eV/Å)	Fy (eV/Å)	Fz (eV/Å)
O1	0.362	-3.104	0.089	0.005	0.005	-0.004
C2	0.545	-2.352	-0.834	0.002	-0.006	0.008
O3	0.832	-2.780	-2.080	0.010	-0.025	-0.001
C4	0.494	-0.876	-0.774	-0.010	0.060	0.032
C5	0.232	-0.275	0.387	0.010	-0.074	-0.023
C6	0.159	1.204	0.553	-0.127	0.007	-0.183
O7	0.395	1.840	-0.679	0.032	-0.008	0.042
C8	-1.209	1.613	1.074	-2.708	-0.820	-1.952
F9	-1.420	1.071	2.295	-0.052	0.108	-0.267
F10	-1.228	2.967	1.220	-0.088	-0.281	-0.060
H11	0.855	-3.744	-2.034	-0.011	0.017	-0.004
H12	0.679	-0.317	-1.678	-0.001	-0.011	0.003
H13	0.058	-0.878	1.270	-0.006	0.004	-0.005
H14	0.886	1.514	1.314	-0.038	0.015	0.008
H15	0.380	2.788	-0.530	-0.005	-0.012	-0.006
H16	-2.184	1.274	0.274	2.987	1.021	2.410